## Calculated heats of reaction (isolated molecules, 298.15 K, ±0.8 kcal/mol)

reaction: type | heat of reaction (kcal/mol) | ΔG (kcal/mol) | log10 K
Cc1ccnc(CO)c1C(=O)O + O[N+](=O)[O-] ⇌ Cc1cc([N+](=O)[O-])nc(CO)c1C(=O)O + O: nitration of the aromatic ring with nitric acid | -27.5 | -26.2 | 19.2
Cc1ccnc(CO)c1C(=O)O ⇌ Cc1ccnc(CO)c1 + O=C=O: loss of carbon dioxide | -8.7 | -20.5 | 15.0
Cc1ccnc(CO)c1C(=O)O + CO ⇌ COC(=O)c1c(C)ccnc1CO + O: esterification with methanol | -5.5 | -4.4 | 3.2
Cc1ccnc(CO)c1C(=O)O + ClCl ⇌ Cc1c(Cl)cnc(CO)c1C(=O)O + Cl: chlorination of the aromatic ring | -27.1 | -27.1 | 19.9